Isomers (calculated, isolated molecules, 298.15 K)

**C12H22N2O3 (±0.3 kcal/mol)**

| isomer | enthalpy above the lowest of these (kcal/mol) |
| --- | --- |
| O[C@H](C1COCOC1)[C@@H]1NCC[C@H]2CCN[C@H]21 | 0.0 |
| O[C@H](C1COCOC1)[C@H]1NCC[C@H]2CCN[C@@H]21 | 0.6 |
| O[C@H](C1COCOC1)[C@H]1NCC[C@H]2CCN[C@H]21 | 2.8 |
| O[C@H](C1COCOC1)[C@H]1NCC[C@@H]2CCN[C@H]21 | 4.9 |

**C11H12O (±0.5 kcal/mol)**

| isomer | enthalpy above the lowest of these (kcal/mol) |
| --- | --- |
| C/C=C/c1cccc(C(C)=O)c1 | 0.0 |
| C=Cc1cccc(C(=O)CC)c1 | 2.7 |
| C=Cc1cccc(CC(C)=O)c1 | 3.7 |
| CC/C=C/c1cccc(C=O)c1 | 6.2 |
| Cc1cccc(/C=C/CC=O)c1 | 9.0 |
| C=CC/C=C/c1cccc(O)c1 | 18.3 |
| C=Cc1cccc(/C=C/CO)c1 | 20.3 |
| O/C=C\c1cccc(C2CC2)c1 | 23.7 |

**C16H30F2O2Si (±0.3 kcal/mol)**

| isomer | enthalpy above the lowest of these (kcal/mol) |
| --- | --- |
| CO[C@H]1C[C@H]2C[C@](CO)(C(F)F)C[C@@H]2CC[C@@H]1[Si](C)(C)C | 0.0 |
| CO[C@H]1C[C@H]2C[C@@](CO)(C(F)F)C[C@H]2CC[C@@H]1[Si](C)(C)C | 0.8 |
| CO[C@H]1C[C@H]2C[C@](CO)(C(F)F)C[C@H]2CC[C@@H]1[Si](C)(C)C | 1.0 |
| CO[C@H]1C[C@H]2C[C@](CO)(C(F)F)C[C@@H]2CC[C@H]1[Si](C)(C)C | 1.4 |

**C6H11ClN2O3S2 (±0.2 kcal/mol)**

| isomer | enthalpy above the lowest of these (kcal/mol) |
| --- | --- |
| NS(=O)(=O)[C@H]1[C@@H](Cl)CCS[C@@H]1/C=N\O | 0.0 |
| NS(=O)(=O)[C@H]1[C@@H](/C=N\O)SCC[C@H]1Cl | 1.6 |
| NS(=O)(=O)[C@H]1[C@@H](/C=N/O)SCC[C@H]1Cl | 1.6 |
| NS(=O)(=O)[C@H]1[C@H](Cl)CCS[C@H]1/C=N\O | 3.9 |

**C5H5NO (±0.17 kcal/mol)**

| isomer | enthalpy above the lowest of these (kcal/mol) |
| --- | --- |
| C#C/C=N/C(C)=O | 0.0 |
| C#C/C=N\C(C)=O | 0.3 |

**C10H12S (±0.2 kcal/mol)**

| isomer | enthalpy above the lowest of these (kcal/mol) |
| --- | --- |
| C/C=C/[C@H]1C[C@@H]1c1cccs1 | 0.0 |
| C/C=C/[C@H]1C[C@H]1c1cccs1 | 0.5 |
| C/C=C\[C@H]1C[C@@H]1c1cccs1 | 0.9 |
| C/C=C\[C@H]1C[C@H]1c1cccs1 | 1.3 |

**C8H15O2P (±0.2 kcal/mol)**

| isomer | enthalpy above the lowest of these (kcal/mol) |
| --- | --- |
| CC(=O)C/C=C(\O)CP(C)C | 0.0 |
| CC(=O)C/C=C(/O)CP(C)C | 3.1 |

**C6H10FN (±0.18 kcal/mol)**

| isomer | enthalpy above the lowest of these (kcal/mol) |
| --- | --- |
| CC/C=C/C=N/CF | 0.0 |
| CC/C=C\C=N\CF | 1.9 |
| CC/C=C/C=N\CF | 4.5 |
| CC/C=C\C=N/CF | 7.0 |